Enthalpies of homolysis (computed, gas phase, 298.15 K, ±0.4 kcal/mol):

**CSCC(N)CF**

bond: radicals formed; enthalpy of homolysis (kcal/mol)
C-S: [CH3] + NC(CF)C[S]; 73.8
C-S: C[S] + [CH2]C(N)CF; 73.6
C-C: [CH2]SC + N[CH]CF; 74.7
C-N: CSC[CH]CF + [NH2]; 86.9
C-C: CSC[CH]N + [CH2]F; 83.7
C-F: [CH2]C(N)CSC + [F]; 113.2
C-H: [CH2]SCC(N)CF + [H]; 93.7
C-H: CS[CH]C(N)CF + [H]; 93.2
C-H: CSC[C](N)CF + [H]; 88.2
N-H: CSCC([NH])CF + [H]; 102.2
C-H: CSCC(N)[CH]F + [H]; 100.2

**CSCC(N)CN**

C-S: [CH3] + NCC(N)C[S]; 73.1
C-S: C[S] + [CH2]C(N)CN; 73.7
C-C: [CH2]SC + N[CH]CN; 74.9
C-N: CSC[CH]CN + [NH2]; 86.8
C-C: CSC[CH]N + [CH2]N; 74.6
C-N: [CH2]C(N)CSC + [NH2]; 86.5
C-H: [CH2]SCC(N)CN + [H]; 93.1
C-H: CS[CH]C(N)CN + [H]; 93.8
C-H: CSC[C](N)CN + [H]; 90.6
N-H: CSCC([NH])CN + [H]; 101.4
C-H: CSCC(N)[CH]N + [H]; 90.6
N-H: CSCC(N)C[NH] + [H]; 99.3

**CSCC(N)CNC(C)=O**

C-S: [CH3] + CC(=O)NCC(N)C[S]; 73.6
C-S: C[S] + [CH2]C(N)CNC(C)=O; 74.1
C-C: [CH2]SC + CC(=O)NC[CH]N; 75.3
C-N: CSC[CH]CNC(C)=O + [NH2]; 87.1
C-C: CSC[CH]N + [CH2]NC(C)=O; 76.6
C-N: [CH2]C(N)CSC + CC([NH])=O; 97.4
C-N: CSCC(N)C[NH] + C[C]=O; 96.7
C-C: CSCC(N)CN[C]=O + [CH3]; 88.1
C-H: [CH2]SCC(N)CNC(C)=O + [H]; 94.0
C-H: CS[CH]C(N)CNC(C)=O + [H]; 92.6
C-H: CSC[C](N)CNC(C)=O + [H]; 87.7
N-H: CSCC([NH])CNC(C)=O + [H]; 101.3
C-H: CSCC(N)[CH]NC(C)=O + [H]; 92.3
N-H: CSCC(N)C[N]C(C)=O + [H]; 108.6
C-H: [CH2]C(=O)NCC(N)CSC + [H]; 98.4

**CSCC(N)COC(C)=O**

C-S: [CH3] + CC(=O)OCC(N)C[S]; 73.6
C-S: C[S] + [CH2]C(N)COC(C)=O; 74.3
C-C: [CH2]SC + CC(=O)OC[CH]N; 73.5
C-N: CSC[CH]COC(C)=O + [NH2]; 85.8
C-C: CSC[CH]N + [CH2]OC(C)=O; 81.4
C-O: [CH2]C(N)CSC + CC([O])=O; 89.5
C-O: CSCC(N)C[O] + C[C]=O; 100.0
C-C: CSCC(N)CO[C]=O + [CH3]; 94.2
C-H: [CH2]SCC(N)COC(C)=O + [H]; 93.6
C-H: CS[CH]C(N)COC(C)=O + [H]; 94.6
C-H: CSC[C](N)COC(C)=O + [H]; 87.7
N-H: CSCC([NH])COC(C)=O + [H]; 102.8
C-H: CSCC(N)[CH]OC(C)=O + [H]; 99.6
C-H: [CH2]C(=O)OCC(N)CSC + [H]; 98.5

**CSCC(N)CS**

C-S: [CH3] + NC(C[S])CS; 73.8
C-S: C[S] + [CH2]C(N)CS; 74.2
C-C: [CH2]SC + N[CH]CS; 74.9
C-N: CSC[CH]CS + [NH2]; 85.7
C-C: CSC[CH]N + [CH2]S; 76.0
C-S: [CH2]C(N)CSC + [SH]; 75.9
C-H: [CH2]SCC(N)CS + [H]; 93.7
C-H: CS[CH]C(N)CS + [H]; 93.2
C-H: CSC[C](N)CS + [H]; 88.5
N-H: CSCC([NH])CS + [H]; 101.0
C-H: CSCC(N)[CH]S + [H]; 94.5
S-H: CSCC(N)C[S] + [H]; 87.1

**CSCC(N)CSC**

C-S: [CH3] + CSCC(N)C[S]; 72.3
C-S: C[S] + [CH2]C(N)CSC; 72.9
C-C: [CH2]SC + CSC[CH]N; 73.3
C-N: CSC[CH]CSC + [NH2]; 84.3
C-H: [CH2]SCC(N)CSC + [H]; 93.4
C-H: CS[CH]C(N)CSC + [H]; 92.4
C-H: CSC[C](N)CSC + [H]; 87.9
N-H: CSCC([NH])CSC + [H]; 100.9

**CSCC(N)C[N+](=O)[O-]**

C-S: [CH3] + NC(C[S])C[N+](=O)[O-]; 73.8
C-S: C[S] + [CH2]C(N)C[N+](=O)[O-]; 74.6
C-C: [CH2]SC + N[CH]C[N+](=O)[O-]; 72.8
C-N: CSC[CH]C[N+](=O)[O-] + [NH2]; 85.2
C-C: CSC[CH]N + [CH2][N+](=O)[O-]; 81.9
C-H: [CH2]SCC(N)C[N+](=O)[O-] + [H]; 94.0
C-H: CS[CH]C(N)C[N+](=O)[O-] + [H]; 93.2
C-H: CSC[C](N)C[N+](=O)[O-] + [H]; 88.3
N-H: CSCC([NH])C[N+](=O)[O-] + [H]; 100.8
C-H: CSCC(N)[CH][N+](=O)[O-] + [H]; 97.0
C-N: [CH2]C(N)CSC + O=[N+][O-]; 61.6

**N#CCC(N)CBr**

C-C: [C]#N + [CH2]C(N)CBr; 121.6
C-C: [CH2]C#N + N[CH]CBr; 71.2
C-N: N#CC[CH]CBr + [NH2]; 85.7
C-C: N#CC[CH]N + [CH2]Br; 83.6
C-Br: [CH2]C(N)CC#N + [Br]; 71.7
C-H: N#C[CH]C(N)CBr + [H]; 94.3
C-H: N#CC[C](N)CBr + [H]; 86.8
N-H: N#CCC([NH])CBr + [H]; 102.4
C-H: N#CCC(N)[CH]Br + [H]; 99.6